Bonds broken and formed (computed, isolated molecules, 298.15 K, bond dissociation enthalpies in kJ/mol, ±2 kJ/mol):

COC1CCNCC1 + hydrogen sulfide (S) → COC1CCN(S)CC1 + hydrogen ([H][H]): ΔH 77 kJ/mol
  broken: N-H in COC1CCNCC1 396, S-H in hydrogen sulfide (S) 380
  formed: N-S in COC1CCN(S)CC1 264, H-H in hydrogen ([H][H]) 435

CON1CCC(S)CC1 + ammonia (N) → NS + CON1CCCCC1: ΔH 68 kJ/mol
  broken: S-C in CON1CCC(S)CC1 314, N-H in ammonia (N) 449
  formed: S-N in NS 279, C-H in CON1CCCCC1 416

CSC1CCN(O)CC1 + chlorine (ClCl) → hydrogen chloride (Cl) + CSC1CCN(O)C(Cl)C1: ΔH -141 kJ/mol
  broken: H-C in CSC1CCN(O)CC1 395, Cl-Cl in chlorine (ClCl) 242
  formed: H-Cl in hydrogen chloride (Cl) 431, C-Cl in CSC1CCN(O)C(Cl)C1 347

CSN1CCC(C)CC1 + ammonia (N) → methylamine (CN) + CSN1CCCCC1: ΔH 56 kJ/mol
  broken: C-C in CSN1CCC(C)CC1 375, N-H in ammonia (N) 449
  formed: C-N in methylamine (CN) 352, C-H in CSN1CCCCC1 416

FN1CCC(Br)CC1 + ammonia (N) → NBr + FN1CCCCC1: ΔH 113 kJ/mol
  broken: Br-C in FN1CCC(Br)CC1 298, N-H in ammonia (N) 449
  formed: Br-N in NBr 218, C-H in FN1CCCCC1 416

FN1CCCCC1 + chloromethane (CCl) → methane (C) + FN1CCCC(Cl)C1: ΔH -24 kJ/mol
  broken: H-C in FN1CCCCC1 420, C-Cl in chloromethane (CCl) 350
  formed: H-C in methane (C) 438, C-Cl in FN1CCCC(Cl)C1 356